# Calculated geometry (isolated molecules, Å, at the energy minimum)

## COC(=O)c1cc(OC2CCCCC2)c2cccnc2c1, C17H19NO3

40
C17H19NO3
C 1.6693 -1.9939 3.5080
H 1.8246 3.2402 -5.5026
C -4.3231 1.5542 0.3779
H 0.6474 -2.0230 -0.2910
H -0.2636 -2.8504 0.9658
N -3.3637 2.5132 -1.6129
C 0.6222 -2.2377 0.7771
H 0.3073 -0.3052 3.6100
C -3.1509 0.9227 0.6995
C 1.2782 1.5994 -2.8007
H -1.2313 2.6923 -3.0592
H 3.0069 2.9939 -4.1862
C 0.4171 -1.2423 3.0640
O -0.7389 -0.2717 1.2441
O 1.0463 2.4054 -3.8454
C -0.7798 0.4592 0.1044
C 0.4748 -0.9536 1.5772
C 1.8546 -3.2789 2.7075
H 2.5436 -1.3520 3.3647
C 0.2656 0.6421 -0.7638
H 1.3203 -0.2862 1.3809
C 2.1640 2.5677 -4.7237
C -1.0976 2.0722 -2.1871
H -5.2970 2.8446 -1.0594
H -5.2003 1.4620 1.0015
H 2.7734 -3.7827 3.0098
H -3.0579 0.3114 1.5844
C 0.0953 1.4564 -1.9108
H -0.4723 -1.8458 3.2638
H 1.9677 -3.9168 0.6429
H 2.4574 1.6088 -5.1424
C -2.1908 1.8894 -1.3064
C -2.0395 1.0810 -0.1554
C -4.3759 2.3399 -0.7936
H 2.7599 -2.3886 0.9710
O 2.3377 1.0511 -2.6094
C 1.8779 -2.9904 1.2101
H 1.2311 0.1858 -0.6173
H 1.6111 -2.2122 4.5745
H 1.0287 -3.9614 2.9280

Rotational constants (GHz): 0.355, 0.215, 0.139

## COC(=O)c1cc(OCN)cnn1, C7H9N3O3

22
C7H9N3O3
C -0.9973 1.9467 -1.1063
C -2.3127 -2.4850 3.0242
C 0.1555 0.1084 -0.1549
N -2.0922 1.6989 -0.4097
H -1.5681 -2.3716 3.8076
H 0.9788 -0.5672 0.0124
C 0.1769 1.1792 -1.0227
H -2.1370 -3.4183 2.4962
H -1.0363 2.7969 -1.7734
O 1.2062 1.5608 -1.7945
C -1.0833 -1.2547 1.4929
N 3.4170 1.2780 -2.5591
H 3.1319 1.2495 -3.5266
C -1.0381 -0.0916 0.5453
H 2.7611 0.7965 -0.6685
H -3.3140 -2.4567 3.4365
H 2.1732 -0.2562 -1.9809
H 3.6684 2.2256 -2.3203
N -2.1225 0.6619 0.4354
C 2.4172 0.7686 -1.7022
O -2.2474 -1.3801 2.1147
O -0.1375 -1.9897 1.6537

Rotational constants (GHz): 1.641, 0.412, 0.332

## COC(=O)c1cc(OCc2[nH]ccc2S(N)(=O)=O)cc(N)n1, C12H14N4O5S

36
C12H14N4O5S
C -1.4494 0.9459 -1.8953
C -3.4704 0.1755 -1.2890
H -2.9599 4.7073 -1.8679
C 2.4024 -3.2922 1.2557
H 0.3108 1.3862 -0.0245
N 1.6422 -1.0580 1.8545
N -2.5814 4.6159 -0.9374
H 4.2641 -4.8042 2.2805
C -3.4000 1.4716 -0.8550
C 0.7202 0.4111 0.1774
O 2.8088 -3.3434 2.5238
H -4.1664 2.0051 -0.3207
H 1.5654 -2.5855 -1.1560
N -2.2913 -0.1232 -1.9188
H 2.6735 -5.3988 2.7787
C 1.4213 -1.8005 -0.4311
C 1.7922 -1.9733 0.8871
O 0.5235 -0.4149 -2.0928
H -4.2567 -0.5517 -1.2026
H 0.6466 1.9571 2.2314
H -0.1047 0.7965 -3.5517
C -0.0718 0.8264 -2.4646
O -0.4137 3.7915 -1.7640
H 1.3611 0.8665 3.3505
H -3.2741 4.5819 -0.2050
C -2.1202 1.9627 -1.2438
C 1.1002 0.1017 1.4976
H 0.5402 1.6732 -2.1639
O -1.0934 3.4453 0.5958
H -2.0259 -1.0269 -2.2694
C 0.8735 -0.5632 -0.7856
N 0.8649 1.0119 2.4908
S -1.4166 3.4868 -0.7961
C 3.3940 -4.5934 2.8971
O 2.5139 -4.2098 0.4771
H 3.6771 -4.4808 3.9369

Rotational constants (GHz): 0.578, 0.132, 0.121

## COC(=O)c1cc(OCc2nnsn2)cs1, C8H7N3O3S2

23
C8H7N3O3S2
C 1.1350 1.8648 -1.9483
C 0.3169 -0.2691 1.2178
S 1.6528 0.3103 0.3184
C -0.7003 0.9225 -0.5045
S -1.6814 -4.5165 1.0237
N -0.8595 -2.9831 2.6824
H 0.4813 -0.8805 2.0893
H -1.5978 -0.5760 3.0571
C -1.8361 -2.3676 1.9486
H -3.2664 -0.9091 2.5478
C -0.8714 0.1374 0.6619
O 2.4768 1.8565 -1.9850
C 3.0433 2.5905 -3.0758
H -1.5074 1.3356 -1.0886
O 0.4404 2.4304 -2.7546
H 4.1156 2.4664 -2.9823
N -2.4040 -3.0753 0.9909
C -2.2238 -0.9480 2.2441
H 2.6886 2.1918 -4.0223
H 2.7685 3.6395 -3.0047
O -2.1317 -0.1185 1.1054
N -0.6613 -4.2005 2.2825
C 0.6221 1.0984 -0.8038

Rotational constants (GHz): 1.059, 0.189, 0.183